Conformers, calculated (gas phase, atoms numbered as in the SMILES, hydrogens last, from a machine-learned potential, ±0.1 kcal/mol)

CS[C@]12CCC[C@H]([Si](C)(C)C)[C@@H]1CN[C@H]1CCCC[C@@H]12

conformer: shape | energy above the lowest (kcal/mol)
1: C1-S2-C3-C4 -31°; C6-C7-Si8-C9 80°; S2 on C3 axial; C20 on C3 equatorial; Si8 on C7 axial; C13 on C12 equatorial; S2 on C3 axial; C4 on C3 equatorial; C7 on C12 equatorial; C16 on C15 equatorial; C19 on C20 equatorial; N14 on C15 equatorial; C3 on C20 equatorial | 0.00
2: C1-S2-C3-C4 -160°; C6-C7-Si8-C9 -31°; S2 on C3 axial; C20 on C3 equatorial; Si8 on C7 axial; C13 on C12 equatorial; S2 on C3 axial; C4 on C3 equatorial; C7 on C12 equatorial; C16 on C15 equatorial; C19 on C20 equatorial; N14 on C15 equatorial; C3 on C20 equatorial | 4.45
3: C1-S2-C3-C4 -25°; C6-C7-Si8-C9 -70° | 6.35

CS[C@]12CCC[C@H]([Si](C)(C)C)[C@@H]1CN[C@@H]1CCCC[C@H]12

1: C1-S2-C3-C4 -71°; C6-C7-Si8-C9 162° | 0.00
2: C1-S2-C3-C4 -157°; C6-C7-Si8-C9 159° | 0.22
3: C1-S2-C3-C4 -71°; C6-C7-Si8-C9 82° | 0.75
4: C1-S2-C3-C4 -17°; C6-C7-Si8-C9 -73° | 1.34
5: C1-S2-C3-C4 -54°; C6-C7-Si8-C9 -64° | 1.71

CS[C@]12CCC[C@@H]([Si](C)(C)C)[C@@H]1CN[C@H]1CCCC[C@@H]12

1: C1-S2-C3-C4 -33°; C6-C7-Si8-C9 -154°; S2 on C3 axial; C20 on C3 equatorial; Si8 on C7 equatorial; C13 on C12 equatorial; S2 on C3 axial; C4 on C3 equatorial; C7 on C12 equatorial; C16 on C15 equatorial; C19 on C20 equatorial; N14 on C15 equatorial; C3 on C20 equatorial | 0.00
2: C1-S2-C3-C4 156°; C6-C7-Si8-C9 75°; S2 on C3 axial; C20 on C3 equatorial; Si8 on C7 equatorial; C13 on C12 equatorial; S2 on C3 axial; C4 on C3 equatorial; C7 on C12 equatorial; C16 on C15 equatorial; C19 on C20 equatorial; N14 on C15 equatorial; C3 on C20 equatorial | 4.55
3: C1-S2-C3-C4 -24°; C6-C7-Si8-C9 50° | 5.52
4: C1-S2-C3-C4 -27°; C6-C7-Si8-C9 -37° | 7.38

c1ccc(Oc2cncs2)cc1

1: C3-C4-O5-C6 165°; C4-O5-C6-C7 111° | 0.00
2: C3-C4-O5-C6 -82°; C4-O5-C6-C7 -4° | 1.16

19
c1ccc(Oc2cncs2)cc1 conformer 1, 0.00 kcal/mol
C 0.0210 2.9915 -0.8731
C -1.2907 2.5616 -1.0565
C -1.6652 1.2747 -0.6976
C -0.7160 0.4210 -0.1494
O -1.1781 -0.8344 0.2094
C -0.2582 -1.7994 0.4553
C 0.0390 -2.3622 1.6565
N 0.9528 -3.3870 1.6111
C 1.3410 -3.5932 0.3881
S 0.6328 -2.5758 -0.8104
C 0.5951 0.8303 0.0466
C 0.9553 2.1240 -0.3233
H 0.3098 3.9933 -1.1553
H -2.0255 3.2293 -1.4829
H -2.6762 0.9193 -0.8327
H -0.3950 -2.0584 2.5950
H 2.0630 -4.3436 0.1079
H 1.3204 0.1599 0.4835
H 1.9747 2.4491 -0.1723

19
c1ccc(Oc2cncs2)cc1 conformer 2, 1.16 kcal/mol
C 1.7632 -2.1609 -1.1319
C 1.7528 -0.8825 -1.6815
C 0.6749 -0.0333 -1.4582
C -0.3813 -0.4835 -0.6810
O -1.4866 0.3399 -0.4859
C -1.3344 1.2668 0.4909
C -0.3130 1.4887 1.3657
N -0.5234 2.5356 2.2363
C -1.6762 3.0878 2.0219
S -2.6134 2.3924 0.7446
C -0.3901 -1.7518 -0.1247
C 0.6925 -2.5942 -0.3577
H 2.6023 -2.8179 -1.3086
H 2.5816 -0.5460 -2.2873
H 0.6431 0.9628 -1.8759
H 0.6017 0.9219 1.4115
H -2.0572 3.9265 2.5821
H -1.2338 -2.0644 0.4733
H 0.6973 -3.5879 0.0664

O=S(=O)(CC1CC1)NCc1ccccc1

1: O1-S2-C4-C5 -178°; S2-C4-C5-C6 92°; O1-S2-N8-C9 31°; S2-N8-C9-C10 89°; N8-C9-C10-C11 -93° | 0.00
2: O1-S2-C4-C5 55°; S2-C4-C5-C6 -78°; O1-S2-N8-C9 151°; S2-N8-C9-C10 74°; N8-C9-C10-C11 -112° | 0.19
3: O1-S2-C4-C5 68°; S2-C4-C5-C6 82°; O1-S2-N8-C9 -151°; S2-N8-C9-C10 -72°; N8-C9-C10-C11 -68° | 0.31
4: O1-S2-C4-C5 178°; S2-C4-C5-C6 -85°; O1-S2-N8-C9 145°; S2-N8-C9-C10 -103°; N8-C9-C10-C11 -111° | 0.57

Cc1ccc([C@H]2CC[C@H]2C#N)cc1

conformer: shape; energy above the lowest (kcal/mol)
1: C4-C5-C6-C7 -36°; 0.00
2: C4-C5-C6-C7 165°; 0.79